Reaction thermochemistry, calculated (isolated molecules, 298.15 K, from a machine-learned potential, ±3 kJ/mol)

{"reaction": "CC(C)(C)c1cc(C#N)on1 + nitric acid, O[N+](=O)[O-] = CC(C)(C)c1noc(C#N)c1[N+](=O)[O-] + water, O", "type": "nitration of the aromatic ring with nitric acid", "heat_of_reaction_kj_per_mol": -74.3}
{"reaction": "CC(C)(C)c1cc(C#N)on1 + water, O = CC(C)(C)c1cc(C(N)=O)on1", "type": "addition of water to the C≡N bond", "heat_of_reaction_kj_per_mol": -97.7}
{"reaction": "CC(C)(C)c1cc(C#N)on1 + methane, C = ethane, CC + CC(C)c1cc(C#N)on1", "type": "exchange of groups with methane", "heat_of_reaction_kj_per_mol": 20.4}
{"reaction": "CC(C)(C)c1cc(C#N)on1 + chlorine, ClCl = CC(C)(CCl)c1cc(C#N)on1 + hydrogen chloride, Cl", "type": "chlorination of a saturated carbon", "heat_of_reaction_kj_per_mol": -115.2}
{"reaction": "CC(C)(C)c1cc(C(F)(F)F)no1 + nitric acid, O[N+](=O)[O-] = CC(C)(C)c1onc(C(F)(F)F)c1[N+](=O)[O-] + water, O", "type": "nitration of the aromatic ring with nitric acid", "heat_of_reaction_kj_per_mol": -76.2}
{"reaction": "CC(C)(C)c1cc(C(F)(F)F)no1 + methane, C = isobutane, CC(C)C + Cc1cc(C(F)(F)F)no1", "type": "exchange of groups with methane", "heat_of_reaction_kj_per_mol": 21.3}
{"reaction": "CC(C)(C)c1cc(C(F)(F)F)no1 + chlorine, ClCl = CC(C)(CCl)c1cc(C(F)(F)F)no1 + hydrogen chloride, Cl", "type": "chlorination of a saturated carbon", "heat_of_reaction_kj_per_mol": -115.1}
{"reaction": "CC(C)(C)c1cc(C(F)(F)F)no1 + chlorine, ClCl = CC(C)(C)c1onc(C(F)(F)F)c1Cl + hydrogen chloride, Cl", "type": "chlorination of the aromatic ring", "heat_of_reaction_kj_per_mol": -93.3}
{"reaction": "CC(C)(C)c1cc(C(N)=O)no1 + chlorine, ClCl = CC(C)(CCl)c1cc(C(N)=O)no1 + hydrogen chloride, Cl", "type": "chlorination of a saturated carbon", "heat_of_reaction_kj_per_mol": -115.7}
{"reaction": "CC(C)(C)c1cc(C(N)=O)no1 + methane, C = ethane, CC + CC(C)c1cc(C(N)=O)no1", "type": "exchange of groups with methane", "heat_of_reaction_kj_per_mol": 22.9}
{"reaction": "CC(C)(C)c1cc(C(N)=O)no1 + chlorine, ClCl = CC(C)(C)c1onc(C(N)=O)c1Cl + hydrogen chloride, Cl", "type": "chlorination of the aromatic ring", "heat_of_reaction_kj_per_mol": -89.2}
{"reaction": "CC(C)(C)c1cc(C(N)=O)no1 + water, O = CC(C)(C)c1cc(C(=O)O)no1 + ammonia, N", "type": "hydrolysis of the C(=O)-N bond", "heat_of_reaction_kj_per_mol": 21.3}
{"reaction": "CC(C)(C)c1cc(CCO)no1 + chlorine, ClCl = CC(C)(C)c1cc(CC(O)Cl)no1 + hydrogen chloride, Cl", "type": "chlorination of a saturated carbon", "heat_of_reaction_kj_per_mol": -143.3}
{"reaction": "CC(C)(C)c1cc(CCO)no1 + chlorine, ClCl = CC(C)(CCl)c1cc(CCO)no1 + hydrogen chloride, Cl", "type": "chlorination of a saturated carbon", "heat_of_reaction_kj_per_mol": -116.2}
{"reaction": "CC(C)(C)c1cc(CCO)no1 + chlorine, ClCl = CC(C)(C)c1onc(CCO)c1Cl + hydrogen chloride, Cl", "type": "chlorination of the aromatic ring", "heat_of_reaction_kj_per_mol": -99.9}